# Calculated conformers (isolated molecules, atoms numbered as in the SMILES, hydrogens last, ±0.4 kJ/mol)

## CCOc1nc(O)c(Cl)nc1Cc1cnc(Br)nc1OCN

| conformer | shape | relative energy (kJ/mol) |
| --- | --- | --- |
| 1 | C1-C2-O3-C4 176°; C2-O3-C4-N5 4°; N5-C6-O7-H28 179°; N10-C11-C12-C13 -113°; C11-C12-C13-C14 -106° | 0.00 |
| 2 | C1-C2-O3-C4 -175°; C2-O3-C4-N5 -4°; N5-C6-O7-H28 -180°; N10-C11-C12-C13 114°; C11-C12-C13-C14 107° | 0.24 |
| 3 | C1-C2-O3-C4 -175°; C2-O3-C4-N5 -5°; N5-C6-O7-H28 -180°; N10-C11-C12-C13 115°; C11-C12-C13-C14 108° | 0.26 |
| 4 | C1-C2-O3-C4 -177°; C2-O3-C4-N5 -4°; N5-C6-O7-H28 0°; N10-C11-C12-C13 116°; C11-C12-C13-C14 110° | 1.46 |
| 5 | C1-C2-O3-C4 -179°; C2-O3-C4-N5 0°; N5-C6-O7-H28 180°; N10-C11-C12-C13 -10°; C11-C12-C13-C14 110° | 2.55 |

## CC(C)(C)C[C@@H](O)CF

| conformer | shape | relative energy (kJ/mol) |
| --- | --- | --- |
| 1 | C1-C2-C5-C6 180°; C2-C5-C6-O7 75°; C5-C6-O7-H22 171°; C5-C6-C8-F9 -176° | 0.00 |
| 2 | C1-C2-C5-C6 -62°; C2-C5-C6-O7 71°; C5-C6-O7-H22 64°; C5-C6-C8-F9 -62° | 4.51 |
| 3 | C1-C2-C5-C6 70°; C2-C5-C6-O7 86°; C5-C6-O7-H22 -53°; C5-C6-C8-F9 65° | 6.94 |
| 4 | C1-C2-C5-C6 81°; C2-C5-C6-O7 173°; C5-C6-O7-H22 63°; C5-C6-C8-F9 -54° | 9.69 |
| 5 | C1-C2-C5-C6 -47°; C2-C5-C6-O7 -44°; C5-C6-O7-H22 -179°; C5-C6-C8-F9 174° | 12.60 |

## C[C@@H](OCc1ccsn1)c1cccc(C(=O)[C@H]2NCCO2)c1

| conformer | shape | relative energy (kJ/mol) |
| --- | --- | --- |
| 1 | C1-C2-O3-C4 -149°; C2-O3-C4-C5 -62°; O3-C4-C5-C6 -62°; C1-C2-C10-C11 112°; C13-C14-C15-O16 -174°; hydrogen bond N18-H···O16 2.11 Å | 0.00 |
| 2 | C1-C2-O3-C4 -168°; C2-O3-C4-C5 65°; O3-C4-C5-C6 47°; C1-C2-C10-C11 -31°; C13-C14-C15-O16 8° | 5.72 |
| 3 | C1-C2-O3-C4 -173°; C2-O3-C4-C5 66°; O3-C4-C5-C6 53°; C1-C2-C10-C11 -72°; C13-C14-C15-O16 179°; hydrogen bond N18-H···O16 2.18 Å | 9.15 |
| 4 | C1-C2-O3-C4 -172°; C2-O3-C4-C5 67°; O3-C4-C5-C6 58°; C1-C2-C10-C11 116°; C13-C14-C15-O16 168° | 10.40 |